Bond dissociation enthalpy by substituent (calculated, isolated molecules, 298.15 K, ±2 kJ/mol)

{"substituent": "tert-butyl", "molecule": "CCc1cccc(C(C)(C)C)c1", "product": "[CH2]C + CC(C)(C)c1c[c]ccc1", "bond_dissociation_enthalpy_kj_per_mol": 426}
{"substituent": "isopropyl", "molecule": "CCc1cccc(C(C)C)c1", "product": "[CH2]C + CC(C)c1c[c]ccc1", "bond_dissociation_enthalpy_kj_per_mol": 426}
{"substituent": "methoxy", "molecule": "CCc1cccc(OC)c1", "product": "[CH2]C + COc1c[c]ccc1", "bond_dissociation_enthalpy_kj_per_mol": 426}
{"substituent": "ethyl", "molecule": "CCc1cccc(CC)c1", "product": "[CH2]C + CCc1c[c]ccc1", "bond_dissociation_enthalpy_kj_per_mol": 427}
{"substituent": "cyclopropyl", "molecule": "CCc1cccc(C2CC2)c1", "product": "[CH2]C + [c]1cccc(C2CC2)c1", "bond_dissociation_enthalpy_kj_per_mol": 427}
{"substituent": "methylthio", "molecule": "CCc1cccc(SC)c1", "product": "[CH2]C + CSc1c[c]ccc1", "bond_dissociation_enthalpy_kj_per_mol": 427}
{"substituent": "hydroxymethyl", "molecule": "CCc1cccc(CO)c1", "product": "[CH2]C + OCc1c[c]ccc1", "bond_dissociation_enthalpy_kj_per_mol": 427}
{"substituent": "vinyl", "molecule": "C=Cc1cccc(CC)c1", "product": "C=Cc1c[c]ccc1 + [CH2]C", "bond_dissociation_enthalpy_kj_per_mol": 427}
{"substituent": "phenyl", "molecule": "CCc1cccc(-c2ccccc2)c1", "product": "[CH2]C + [c]1cccc(-c2ccccc2)c1", "bond_dissociation_enthalpy_kj_per_mol": 428}
{"substituent": "mercapto", "molecule": "CCc1cccc(S)c1", "product": "[CH2]C + Sc1c[c]ccc1", "bond_dissociation_enthalpy_kj_per_mol": 428}
{"substituent": "ethynyl", "molecule": "C#Cc1cccc(CC)c1", "product": "C#Cc1c[c]ccc1 + [CH2]C", "bond_dissociation_enthalpy_kj_per_mol": 429}
{"substituent": "bromo", "molecule": "CCc1cccc(Br)c1", "product": "[CH2]C + Brc1c[c]ccc1", "bond_dissociation_enthalpy_kj_per_mol": 429}
{"substituent": "fluoro", "molecule": "CCc1cccc(F)c1", "product": "[CH2]C + Fc1c[c]ccc1", "bond_dissociation_enthalpy_kj_per_mol": 429}
{"substituent": "chloro", "molecule": "CCc1cccc(Cl)c1", "product": "[CH2]C + Clc1c[c]ccc1", "bond_dissociation_enthalpy_kj_per_mol": 429}
{"substituent": "formyl", "molecule": "CCc1cccc(C=O)c1", "product": "[CH2]C + O=Cc1c[c]ccc1", "bond_dissociation_enthalpy_kj_per_mol": 429}
{"substituent": "carbamoyl", "molecule": "CCc1cccc(C(N)=O)c1", "product": "[CH2]C + NC(=O)c1c[c]ccc1", "bond_dissociation_enthalpy_kj_per_mol": 429}
{"substituent": "carboxy", "molecule": "CCc1cccc(C(=O)O)c1", "product": "[CH2]C + O=C(O)c1c[c]ccc1", "bond_dissociation_enthalpy_kj_per_mol": 430}
{"substituent": "trifluoromethyl", "molecule": "CCc1cccc(C(F)(F)F)c1", "product": "[CH2]C + FC(F)(F)c1c[c]ccc1", "bond_dissociation_enthalpy_kj_per_mol": 431}
{"substituent": "cyano", "molecule": "CCc1cccc(C#N)c1", "product": "[CH2]C + N#Cc1c[c]ccc1", "bond_dissociation_enthalpy_kj_per_mol": 432}
{"substituent": "nitro", "molecule": "CCc1cccc([N+](=O)[O-])c1", "product": "[CH2]C + O=[N+]([O-])c1c[c]ccc1", "bond_dissociation_enthalpy_kj_per_mol": 433}